Geometry, computed (gas phase, Å, at the energy minimum)

39
C16H16N6O
C -0.8776 0.7466 -0.0411
C 1.9838 -0.8715 3.7052
H 2.5708 -2.2696 -6.5045
H -3.2900 4.8297 0.5595
H -1.7434 3.8599 2.2635
H -1.3443 0.9529 -0.9938
H 0.7867 0.7103 4.5095
H 2.5249 -1.0729 4.6180
N 1.2813 -2.1817 -3.5339
C 2.2329 -1.8416 -5.5723
N 1.6514 -1.4467 1.3927
C -2.6048 3.2966 1.8949
H -0.8900 1.9423 3.1564
C -0.5069 -3.0721 -0.1071
C 2.2598 -1.6246 2.5452
C -0.6410 1.3434 2.2930
H 0.4567 -2.8037 -2.0091
N 1.9278 0.0315 -4.1534
N 1.7064 -2.6752 -4.6963
H -1.0740 -3.8864 -0.5511
H -4.0247 4.8745 2.1677
C 2.3379 -0.4730 -5.2918
C -3.6770 4.2183 1.3716
H 2.7643 0.2117 -6.0154
N 0.9903 -0.3168 -2.0924
H 3.0131 -2.4024 2.5742
C 1.0274 0.1069 3.6438
C 0.4318 -1.0271 -1.1414
O -2.1983 2.4642 0.8163
C 0.3492 0.3371 2.4263
H -2.9833 2.6747 2.7106
N 0.1311 -2.3265 -1.1706
H 0.2286 -3.4757 0.5870
C 1.3985 -0.8624 -3.2761
C -1.2440 1.5393 1.0755
C 0.0564 -0.2442 0.0728
C 0.7029 -0.4755 1.3219
H -1.1923 -2.4332 0.4442
H -4.5222 3.6431 1.0002

Structure: CCOc1cc(/C(=N/c2nccnn2)NC)c2ncccc2c1

39
C16H16N6O
H -4.5505 1.3208 2.0909
C -3.4068 -1.6966 1.1147
C -2.0658 -1.3149 0.8632
C -4.3047 -0.7592 1.5413
C 3.1627 -3.5619 -0.9824
C 0.1971 -1.8318 0.2127
H -1.3603 -3.2813 0.2935
N 0.8509 2.4374 0.0040
H -5.3347 -1.0139 1.7423
C 0.0040 3.9772 2.0679
C 2.4114 -2.3477 -0.5008
N -0.3042 2.5663 1.9657
C 0.0600 1.8841 0.8592
H -0.4486 4.5486 1.2560
N -2.6314 0.9694 1.5010
C -3.8596 0.5680 1.7317
H -0.3248 1.0224 -3.9761
H -0.3629 4.3411 3.0231
C 1.7911 0.8944 -3.5426
N 2.7477 1.0800 -2.6394
C -1.0966 -2.2425 0.4383
H 2.6824 -3.9817 -1.8636
N 2.4206 1.5728 -1.4523
C 0.5418 -0.4749 0.3875
H 1.0803 4.1190 2.0164
H -1.1588 2.2356 2.3845
N 0.1099 1.6700 -2.0732
H 2.1024 0.5017 -4.4991
H 4.1827 -3.2831 -1.2407
C -0.3946 0.4616 0.7707
H -3.6988 -2.7278 0.9665
H 2.3753 -1.5760 -1.2734
H 2.8834 -1.9217 0.3874
C -1.7263 0.0514 1.0540
O 1.0855 -2.7738 -0.1810
H 1.5563 -0.1487 0.2162
C 0.4621 1.1869 -3.2503
C 1.1273 1.8535 -1.2070
H 3.1945 -4.3243 -0.2069

Structure: CCOc1cc(/C(=N\c2nccnn2)NC)c2ncccc2c1